## Conformers of C1C[C@@H]2C[C@@H]3COCS[C@H]3S[C@@H]2CO1 (calculated, isolated molecules, atoms numbered as in the SMILES, hydrogens last, machine-learned potential, ±0.1 kcal/mol)

conformer	shape	relative energy (kcal/mol)
1	differs in other angles	0.00
2	differs in other angles	1.47
3	differs in other angles	5.31
4	differs in other angles	6.07